Bonds broken and formed, computed (gas phase, 298.15 K, bond dissociation enthalpies in kJ/mol, machine-learned potential, ±2 kJ/mol)

C#Cn1cnc(NO)c1 + chlorine (ClCl) → hydrogen chloride (Cl) + C#Cn1cc(NO)nc1Cl
Broken: H-C in C#Cn1cnc(NO)c1 496, Cl-Cl in chlorine (ClCl) 242
Formed: H-Cl in hydrogen chloride (Cl) 431, C-Cl in C#Cn1cc(NO)nc1Cl 417
ΔH = 738 - 848 = -110 kJ/mol